## Tautomeric equilibria (computed, gas phase, 298.15 K, machine-learned potential, ±0.5 kcal/mol)

tautomer A: tautomer B | ΔH (A to B) (kcal/mol) | ΔG (A to B) (kcal/mol) | B at equilibrium (%)
C=C(O)CCCCSC: CSCCCCC(C)=O | -12.9 | -13.1 | >99
CSCCCC=C(C)O: CSCCCCC(C)=O | -7.3 | -8.4 | >99
C=C(O)OC(C)C: CC(=O)OC(C)C | -26.4 | -27.1 | >99
C=C(O)c1cccc(C(=O)OCCC)c1: CCCOC(=O)c1cccc(C(C)=O)c1 | -12.6 | -13.2 | >99
C=C(O)NCC=Cc1cccc(SC)c1: CSc1cccc(C=CCNC(C)=O)c1 | -25.2 | -24.8 | >99
CSc1cccc(C=CCN=C(C)O)c1: CSc1cccc(C=CCNC(C)=O)c1 | -13.4 | -12.7 | >99